**Electron affinities of radicals, computed (isolated molecules, 298.15 K, ±0.02 eV)**

radical,anion,electron affinity (eV)
[O]OCC=CC1CCC1,[O-]OCC=CC1CCC1,1.314
[O]OCC=CC1CO1,[O-]OCC=CC1CO1,1.456
[O]OCC=CF,[O-]OCC=CF,1.542
[O]OCC=CCF,[O-]OCC=CCF,1.575
[O]OCC=CCl,[O-]OCC=CCl,1.647
[O]OCC=CC(F)F,[O-]OCC=CC(F)F,1.863